Calculated geometry (isolated molecules, Å, at the energy minimum)

**N#C[C@@H](O)C(=O)OCC(N)=O, C5H6N2O4**

17
N#C[C@@H](O)C(=O)OCC(N)=O
N -1.2652 0.5383 -2.5811
C -1.5829 0.7801 -1.4961
C -1.8844 1.0514 -0.0719
O -3.1582 0.6379 0.2931
C -0.8210 0.3129 0.7436
O -1.1045 -0.5832 1.4883
O 0.3946 0.7792 0.4754
C 1.5012 0.0413 1.0265
C 2.0530 -1.0014 0.0685
N 1.5195 -1.0342 -1.1702
O 2.9326 -1.7393 0.4609
H -1.7752 2.1245 0.0928
H -3.0473 -0.1684 0.8150
H 2.2768 0.7718 1.2316
H 1.2043 -0.4576 1.9435
H 0.8616 -0.3520 -1.5005
H 1.8950 -1.7014 -1.8194

Rotational constants (GHz): 1.963, 0.732, 0.595

**N#C[C@@H](O)C(=O)OCCc1ccccc1, C11H11NO3**

26
N#C[C@@H](O)C(=O)OCCc1ccccc1
N -2.9252 -1.4794 0.5785
C -2.9586 -0.7203 -0.2924
C -2.9890 0.2753 -1.3869
O -4.2015 0.9577 -1.4309
C -1.8384 1.2610 -1.1676
O -2.0481 2.3916 -0.8100
O -0.6640 0.7101 -1.4114
C 0.4931 1.5450 -1.1556
C 0.8999 1.4710 0.3054
C 1.3354 0.0893 0.7115
C 2.6369 -0.3410 0.4513
C 3.0350 -1.6327 0.7739
C 2.1310 -2.5132 1.3600
C 0.8330 -2.0930 1.6249
C 0.4404 -0.7974 1.3050
H -2.8273 -0.2533 -2.3264
H -4.0416 1.8167 -1.0167
H 1.2646 1.1338 -1.8001
H 0.2551 2.5634 -1.4525
H 0.0699 1.8141 0.9232
H 1.7191 2.1793 0.4446
H 3.3456 0.3424 -0.0009
H 4.0481 -1.9502 0.5714
H 2.4384 -3.5185 1.6103
H 0.1211 -2.7691 2.0765
H -0.5729 -0.4826 1.5152

Rotational constants (GHz): 1.111, 0.379, 0.304

**N#C[C@@H](O)C(=O)OCF, C4H4FNO3**

13
N#C[C@@H](O)C(=O)OCF
N 0.0663 2.1625 2.2950
C 0.3385 1.1229 1.8701
C 0.6669 -0.2093 1.3168
O 0.3788 -1.2339 2.2120
C -0.1207 -0.3972 0.0231
O -1.0028 -1.2005 -0.0781
O 0.2958 0.4458 -0.9303
C -0.3895 0.3599 -2.1611
F 0.1275 -0.6685 -2.8812
H 1.7309 -0.2197 1.0776
H -0.4560 -1.6270 1.9266
H -1.4456 0.1732 -1.9937
H -0.1902 1.2919 -2.6767

Rotational constants (GHz): 3.041, 1.003, 0.828

**N#C[C@@H](O)C(=O)OC[N+](=O)[O-], C4H4N2O5**

15
N#C[C@@H](O)C(=O)OC[N+](=O)[O-]
N -1.4775 -3.2746 0.3505
C -1.3771 -2.1786 0.7019
C -1.2362 -0.7745 1.1431
O -1.1896 -0.6657 2.5286
C 0.0255 -0.1891 0.5225
O 0.9579 0.1854 1.1714
O -0.0512 -0.1612 -0.8199
C 1.0300 0.4400 -1.4608
N 0.9176 1.9444 -1.3895
O 0.0083 2.4307 -0.7498
O 1.7857 2.5370 -2.0024
H -2.0887 -0.2143 0.7536
H -0.2784 -0.4525 2.7664
H 0.9901 0.1790 -2.5102
H 1.9836 0.1941 -1.0056

Rotational constants (GHz): 2.548, 0.614, 0.549

**N#CCOC(=O)[C@@H](O)C(F)(F)F, C5H4F3NO3**

16
N#CCOC(=O)[C@@H](O)C(F)(F)F
N -3.1884 -1.4753 -1.9454
C -2.7094 -1.1674 -0.9404
C -2.1043 -0.8023 0.3441
O -0.6763 -0.8112 0.2578
C -0.1492 0.2663 -0.3330
O -0.7821 1.1818 -0.7828
C 1.3703 0.2227 -0.3901
O 1.8397 1.2446 -1.2042
C 1.9657 0.3645 1.0133
F 1.4810 1.4437 1.6332
F 3.2842 0.4845 0.9455
F 1.6865 -0.7006 1.7667
H -2.4597 0.1791 0.6475
H -2.3563 -1.5455 1.0926
H 1.6892 -0.7478 -0.7732
H 1.1091 1.8630 -1.3316

Rotational constants (GHz): 2.018, 0.527, 0.476

**N#CCOC(=O)[C@@H](O)CN, C5H8N2O3**

18
N#CCOC(=O)[C@@H](O)CN
N -3.8821 0.0033 2.1663
C -3.1541 -0.3307 1.3343
C -2.2634 -0.7714 0.2622
O -0.9305 -0.4402 0.6530
C -0.0031 -0.8580 -0.2210
O -0.2501 -1.5177 -1.1970
C 1.3921 -0.4277 0.1763
O 2.2998 -0.8633 -0.8056
C 1.4585 1.0847 0.3000
N 0.9546 1.6690 -0.9357
H -2.5144 -0.2637 -0.6673
H -2.3614 -1.8442 0.1102
H 1.6263 -0.8868 1.1417
H 1.8028 -1.4179 -1.4189
H 2.4936 1.3477 0.5367
H 0.8256 1.4010 1.1273
H 1.5839 1.4398 -1.6940
H 0.9218 2.6761 -0.8687

Rotational constants (GHz): 2.592, 0.717, 0.633